# Electron affinities of radicals (computed, isolated molecules, 298.15 K, machine-learned potential, ±0.6 kcal/mol)

{"radical": "COCC(=N)Cc1ccc([NH])cc1", "anion": "COCC(=N)Cc1ccc([NH-])cc1", "electron_affinity_kcal_per_mol": 42.3}